# Computed heats of reaction (gas phase, 298.15 K, from a machine-learned potential, ±0.6 kcal/mol)

reaction	ΔH (kcal/mol)
O=C(O)OCCO + C (methane) = CCOC(=O)O + CO (methanol)	5.5
O=C(O)OCCO = O=CCOC(=O)O + [H][H] (hydrogen)	20.8
O=C(O)OCCO + ClCl (chlorine) = O=C(O)OC(Cl)CO + Cl (hydrogen chloride)	-29.8
O=C(O)OCCO + CN (methylamine) = CNC(=O)OCCO + O (water)	-9.7
O=C(O)OCCO = C=COC(=O)O + O (water)	9.3
O=C(O)OCCO + C (methane) = CCO (ethanol) + COC(=O)O	5.6
O=C(O)OCCO + O (water) = O=C(O)O + OCCO (ethylene glycol)	3.6
O=C(O)OCCO + ClCl (chlorine) = O=C(O)OCC(O)Cl + Cl (hydrogen chloride)	-32.2
CC(=N)OC(C)=O + C (methane) = CC (ethane) + CC(=O)OC=N	7.6
CC(=N)OC(C)=O + O (water) = CC(=N)O + CC(=O)O (acetic acid)	-6.9
CC(=N)OC(C)=O + ClCl (chlorine) = CC(=N)OC(=O)CCl + Cl (hydrogen chloride)	-22.5
CC(=N)OC(C)=O + ClCl (chlorine) = CC(=O)OC(=N)CCl + Cl (hydrogen chloride)	-24.2
CC(=N)OC(C)=O + C (methane) = CC (ethane) + CC(=N)OC=O	10.4
CC(=N)OC(C)=O + [H][H] (hydrogen) = CC(=O)OC(C)N	-22.6
CCC1CCN(C(C)(C)C)C1 + C (methane) = CC (ethane) + CC1CCN(C(C)(C)C)C1	2.8
CCC1CCN(C(C)(C)C)C1 + ClCl (chlorine) = CC(C)(C)N1CCC(CCCl)C1 + Cl (hydrogen chloride)	-29.1
CCC1CCN(C(C)(C)C)C1 + ClCl (chlorine) = CCC1CN(C(C)(C)C)CC1Cl + Cl (hydrogen chloride)	-31.6
CC(=O)NC=NC(=O)CB(O)O + ClCl (chlorine) = CC(=O)NC=NC(=O)C(Cl)B(O)O + Cl (hydrogen chloride)	-22.0
CC(=O)NC=NC(=O)CB(O)O + C (methane) = CC (ethane) + O=CNC=NC(=O)CB(O)O	11.9
CC(=O)NC=NC(=O)CB(O)O + O (water) = CC(=O)O (acetic acid) + NC=NC(=O)CB(O)O	-0.3
CC(=O)NC=NC(=O)CB(O)O + ClCl (chlorine) = O=C(CB(O)O)N=CNC(=O)CCl + Cl (hydrogen chloride)	-23.0
CC(=O)NC=NC(=O)CB(O)O + C (methane) = CC(=O)NC=NC=O + CCB(O)O	16.6
CC(=O)NC=NC(=O)CB(O)O + [H][H] (hydrogen) = CC(=O)NCNC(=O)CB(O)O	-27.7